## Geometry, computed (isolated molecules, Å, at the energy minimum)

30
C11H16NOP
H 3.14 4.46 -1.70
H -1.24 -4.14 2.22
H 3.53 3.90 -0.19
C -1.23 -1.14 -0.87
N 3.32 3.65 -1.14
H -0.87 -0.34 3.53
H 1.24 -0.12 0.36
C 0.75 1.44 -2.60
H -0.97 0.25 0.73
H -0.49 -0.96 -2.80
H -2.58 -3.21 1.50
C 1.64 2.49 -2.45
H 2.81 1.75 0.64
C -1.51 -3.42 1.45
C 2.21 1.68 -0.26
C -0.42 -0.59 -1.78
H -0.88 -2.01 4.09
P -0.51 -1.90 1.71
C 0.55 0.50 -1.58
H 1.77 3.20 -3.25
H -1.27 -3.86 0.48
C -1.41 -0.74 0.56
C 1.31 0.63 -0.41
C 2.38 2.63 -1.27
C -1.23 -1.34 3.30
H -1.89 -1.95 -1.19
H 0.19 1.34 -3.52
H -2.31 -1.33 3.28
H -3.24 -0.15 0.25
O -2.80 -0.71 0.89

Structure: CP(C)[C@H](O)/C=C\c1ccc(N)cc1

27
C10H14NOP
H -1.63 -0.98 3.30
C 1.04 -1.92 2.69
C -0.06 2.22 -3.72
H 0.72 -2.38 -0.30
H -0.62 0.13 4.25
C 0.06 2.97 -1.58
H -1.62 0.75 2.94
C 0.80 -0.73 -1.57
H 1.41 -1.29 -2.27
H 0.59 1.58 -0.04
H 0.33 0.14 -4.08
C 0.25 0.93 -3.33
C -0.54 -0.86 0.60
H -1.08 0.03 0.24
H -1.95 -2.14 0.16
C 0.47 0.64 -1.98
C 0.39 -1.36 -0.46
H -0.24 2.45 -4.76
H 1.87 -2.24 2.05
O -1.47 -1.88 0.96
H -0.01 3.81 -0.90
H 0.26 -2.68 2.69
H 1.43 -1.78 3.70
P 0.40 -0.30 2.10
C 0.38 1.71 -1.09
C -1.01 -0.09 3.26
N -0.17 3.24 -2.86

Structure: CP(C)[C@H](O)/C=C\c1ccncc1

18
C5H10BrOP
H 0.64 -0.29 -3.40
H -2.30 1.08 2.97
H -0.85 -0.32 -2.44
Br -0.64 3.34 2.24
H -0.07 1.21 3.33
C 0.17 0.08 -2.49
H 0.12 1.17 -2.56
H 1.33 -2.65 -1.93
P 1.18 -0.40 -1.04
H 1.40 1.29 1.30
H -1.00 -0.29 0.25
H -0.23 -2.43 -1.10
C 0.02 0.08 0.27
C 0.39 0.90 1.26
C 0.84 -2.21 -1.06
H 1.27 -2.68 -0.17
O -1.76 0.78 2.24
C -0.51 1.35 2.35

Structure: CP(C)/C=C/[C@H](O)Br

28
C9H17OP
H -1.58 3.08 2.82
C 0.84 -1.79 -1.32
C 1.53 -0.73 -3.07
H 0.48 0.91 1.41
O 0.07 1.81 -2.26
C 1.60 -2.20 -2.60
H -1.83 -0.71 4.23
C 0.31 0.78 -1.30
H 0.98 -2.84 -3.24
H -1.78 0.66 -0.63
H 2.58 -2.65 -2.49
P -1.88 0.73 2.27
C -0.54 0.82 1.06
C -1.23 -0.64 3.32
H 2.41 -0.17 -2.75
H -0.01 2.64 -1.79
H -1.32 -1.58 2.78
H -0.33 2.09 3.61
H 1.34 -0.52 -4.11
H -0.19 -0.48 3.59
C 0.37 -0.52 -2.07
H 0.09 -2.46 -0.93
C -1.39 2.14 3.34
H 1.54 -1.52 -0.52
H 1.28 0.94 -0.81
C -0.77 0.75 -0.26
H -1.99 2.13 4.25
H -0.59 -0.69 -2.56

Structure: CP(C)/C=C/[C@H](O)C1CCC1

21
C6H12FOP
H 0.05 0.96 0.60
C 2.05 -0.06 -2.43
H 0.64 -1.74 -0.69
H 1.25 0.57 -2.80
H -0.73 -1.03 3.15
F 3.26 0.48 -2.86
C -0.12 -0.07 0.33
H 2.91 -0.68 -0.59
C 2.05 -0.08 -0.92
H 1.97 -1.07 -2.84
H -1.37 0.59 2.82
C -2.86 0.34 0.37
O 2.17 1.24 -0.42
H -3.83 0.10 0.81
C -1.54 -0.47 2.68
H -2.96 0.33 -0.71
C 0.79 -0.70 -0.41
H -2.58 1.35 0.69
H 2.94 1.63 -0.83
H -2.47 -0.76 3.16
P -1.63 -0.91 0.90

Structure: CP(C)/C=C/[C@H](O)CF

21
C6H12FOP
C 0.09 -2.85 -0.82
H 1.06 1.82 0.97
C 0.11 2.24 1.30
H 2.79 -1.58 -1.20
C -0.66 -0.18 -0.80
C 1.98 -0.87 -1.33
H -0.81 -3.18 -0.30
H -0.94 -0.35 -1.84
H -0.65 0.34 1.87
H 0.86 -3.60 -0.67
C -1.27 0.79 -0.13
H -1.97 2.11 2.68
O -2.18 1.74 1.82
P 0.65 -1.25 -0.11
C -0.99 1.20 1.28
H -0.16 3.10 0.69
F 0.27 2.69 2.61
H 1.62 -0.92 -2.35
H 2.37 0.13 -1.14
H -0.13 -2.77 -1.89
H -2.04 1.39 -0.62

Structure: CP(C)/C=C\[C@H](O)CF